## Enthalpies of homolysis, calculated (isolated molecules, 298.15 K, some bonds left out, ±0.4 kcal/mol)

### O=C(OCF)C(O)CO

bond: radicals formed, enthalpy of homolysis (kcal/mol)
C-O: O=[C]C(O)CO + [O]CF, 96.5
C-O: [O]C(=O)C(O)CO + [CH2]F, 96.9
C-F: [CH2]OC(=O)C(O)CO + [F], 115.2
C-C: O=[C]OCF + O[CH]CO, 90.0
C-O: O=C([CH]CO)OCF + [OH], 91.5
C-C: O=C([CH]O)OCF + [CH2]O, 74.2
C-O: [CH2]C(O)C(=O)OCF + [OH], 97.3
C-H: O=C(O[CH]F)C(O)CO + [H], 102.2
C-H: O=C(OCF)[C](O)CO + [H], 85.7
O-H: [O]C(CO)C(=O)OCF + [H], 111.5
C-H: O=C(OCF)C(O)[CH]O + [H], 96.2
O-H: [O]CC(O)C(=O)OCF + [H], 108.5

### C=CCC(=O)COO

C-C: [CH]=C + [CH2]C(=O)COO, 94.2
C-C: [CH2]C=C + O=[C]COO, 69.7
C-O: [CH2]C(=O)CC=C + [O]O, 64.0
O-O: C=CCC(=O)C[O] + [OH], 44.7
C-H: [CH]=CCC(=O)COO + [H], 111.4
C-H: C=[C]CC(=O)COO + [H], 108.3
C-H: C=C[CH]C(=O)COO + [H], 81.6
C-H: C=CCC(=O)[CH]OO + [H], 84.9
O-H: C=CCC(=O)CO[O] + [H], 88.6

### CCC=NCC=O

C-C: [CH3] + [CH2]C=NCC=O, 79.0
C-C: [CH2]C + [CH]=NCC=O, 91.0
C-N: CCC=[N] + [CH2]C=O, 67.1
C-C: [CH2]N=CCC + [CH]=O, 71.3
C-H: [CH2]CC=NCC=O + [H], 101.9
C-H: C[CH]C=NCC=O + [H], 87.1
C-H: CC[C]=NCC=O + [H], 97.4
C-H: CCC=N[CH]C=O + [H], 82.5
C-H: CCC=NC[C]=O + [H], 90.1

### C=COC(=O)CF

C-O: [CH]=C + [O]C(=O)CF, 102.2
C-O: C=C[O] + O=[C]CF, 75.4
C-C: C=CO[C]=O + [CH2]F, 90.7
C-F: [CH2]C(=O)OC=C + [F], 103.7
C-H: [CH]=COC(=O)CF + [H], 114.2
C-H: C=[C]OC(=O)CF + [H], 113.4
C-H: C=COC(=O)[CH]F + [H], 93.3

### C#CCCCSC

C-C: [C]#C + [CH2]CCSC, 125.6
C-C: C#C[CH2] + [CH2]CSC, 78.1
C-C: C#CC[CH2] + [CH2]SC, 82.9
C-S: C#CCC[CH2] + C[S], 73.3
C-S: C#CCCC[S] + [CH3], 73.1
C-H: [C]#CCCCSC + [H], 133.1
C-H: C#C[CH]CCSC + [H], 89.6
C-H: C#CC[CH]CSC + [H], 98.9
C-H: C#CCC[CH]SC + [H], 93.0
C-H: C#CCCCS[CH2] + [H], 93.1

### Nc1ccc(CO)[nH]1

C-N: [NH2] + OCc1cc[c][nH]1, 108.5
C-C: Nc1cc[c][nH]1 + [CH2]O, 108.0
C-O: [CH2]c1ccc(N)[nH]1 + [OH], 78.9
N-H: [NH]c1ccc(CO)[nH]1 + [H], 78.4
C-H: Nc1[c]cc(CO)[nH]1 + [H], 119.6
C-H: Nc1c[c]c(CO)[nH]1 + [H], 118.9
C-H: Nc1ccc([CH]O)[nH]1 + [H], 83.8
O-H: Nc1ccc(C[O])[nH]1 + [H], 105.7
N-H: NC1=CC=C(CO)[N]1 + [H], 76.3

### C#CCC(C)CCO

C-C: [C]#C + [CH2]C(C)CCO, 126.1
C-C: C#C[CH2] + C[CH]CCO, 77.8
C-C: C#CC[CH]CCO + [CH3], 88.8
C-C: C#CC[CH]C + [CH2]CO, 89.5
C-C: C#CCC([CH2])C + [CH2]O, 86.9
C-O: C#CCC(C)C[CH2] + [OH], 94.4
C-H: [C]#CCC(C)CCO + [H], 132.9
C-H: C#C[CH]C(C)CCO + [H], 89.4
C-H: C#CC[C](C)CCO + [H], 97.1
C-H: C#CCC([CH2])CCO + [H], 102.4
C-H: C#CCC(C)[CH]CO + [H], 99.8
C-H: C#CCC(C)C[CH]O + [H], 94.8
O-H: C#CCC(C)CC[O] + [H], 105.0

### CN(C=O)CF

C-N: [CH3] + O=C[N]CF, 95.8
C-N: C[N]CF + [CH]=O, 94.8
C-N: C[N]C=O + [CH2]F, 98.9
C-F: [CH2]N(C)C=O + [F], 109.1
C-H: [CH2]N(C=O)CF + [H], 95.5
C-H: CN([C]=O)CF + [H], 94.7
C-H: CN([CH]F)C=O + [H], 99.2